# Proton affinities of C#Cc1nnns1, computed (gas phase, 298.15 K, ±1.8 kJ/mol)

ion formed	atom	proton affinity (kJ/mol)
C#Cc1[nH+]nns1	N	829
C#Cc1n[nH+]ns1	N	821
C#Cc1nn[nH+]s1	N	789